Electron affinities of radicals, computed (gas phase, 298.15 K, machine-learned potential, ±0.02 eV)

radical: anion | electron affinity (eV)
- [NH]CNC1CCCSC1: [NH-]CNC1CCCSC1 | 1.160
- NC=C[CH]C=O: NC=C[CH-]C=O | 1.186
- NC[N]C1CCCSC1: NC[N-]C1CCCSC1 | 1.359
- CO[CH]C(=O)N(C)CF: CO[CH-]C(=O)N(C)CF | 1.535
- COC(=O)C[C](C)C(N)=O: COC(=O)C[C-](C)C(N)=O | 1.591
- [CH2]C(=O)NCC(C)C(=O)OC: [CH2-]C(=O)NCC(C)C(=O)OC | 1.592
- [NH]C=CCC=O: [NH-]C=CCC=O | 1.622
- COC(=O)[C](C)CNC(C)=O: COC(=O)[C-](C)CNC(C)=O | 1.943
- C=C(C)C=C([O])CC1CO1: C=C(C)C=C([O-])CC1CO1 | 2.055
- CC(C)(C)[CH]C(=O)Nc1cccc(C(F)(F)F)c1: CC(C)(C)[CH-]C(=O)Nc1cccc(C(F)(F)F)c1 | 2.162
- COC(=O)[CH]C(C)C(N)=O: COC(=O)[CH-]C(C)C(N)=O | 2.167
- [NH]c1ccc([SiH2]OCC2CO2)cc1: [NH-]c1ccc([SiH2]OCC2CO2)cc1 | 2.292
- C#C[CH]C(=O)OC=C: C#C[CH-]C(=O)OC=C | 2.368
- CC(C)c1cn[nH]c1[S]: CC(C)c1cn[nH]c1[S-] | 2.484
- C=CS(=O)(=O)[CH]CC(F)F: C=CS(=O)(=O)[CH-]CC(F)F | 2.542
- CC(C)C1=C(S)[N]N=C1: CC(C)c1cn[n-]c1S | 2.813
- COC(=O)C(C)C[N]C(C)=O: COC(=O)C(C)C[N-]C(C)=O | 2.858
- Cc1ccc(C([O])c2cc3c(nn2)CCCC3)cn1: Cc1ccc(C([O-])c2cc3c(nn2)CCCC3)cn1 | 2.874
- COC(=O)CC(C)C([NH])=O: COC(=O)CC(C)C([NH-])=O | 2.972
- CC(C)(C)CC(=O)[N]c1cccc(C(F)(F)F)c1: CC(C)(C)CC(=O)[N-]c1cccc(C(F)(F)F)c1 | 3.131
- [C]#CCC(=O)OC=C: [C-]#CCC(=O)OC=C | 3.285